Calculated bond dissociation enthalpy by substituent (gas phase, 298.15 K, ±2 kJ/mol)

substituent    molecule                   product                            bond dissociation enthalpy (kJ/mol)
H              COC(=O)C(O)C(C)=O          COC(=O)[C](O)C(C)=O + [H]          323
hydroxy        CC(=O)C(O)C(=O)OCO         CC(=O)[C](O)C(=O)OCO + [H]         324
fluoro         CC(=O)C(O)C(=O)OCF         CC(=O)[C](O)C(=O)OCF + [H]         324
amino          CC(=O)C(O)C(=O)OCN         CC(=O)[C](O)C(=O)OCN + [H]         324
isopropyl      CC(=O)C(O)C(=O)OCC(C)C     CC(=O)[C](O)C(=O)OCC(C)C + [H]     324
dimethylamino  CC(=O)C(O)C(=O)OCN(C)C     CC(=O)[C](O)C(=O)OCN(C)C + [H]     325
methoxy        COCOC(=O)C(O)C(C)=O        COCOC(=O)[C](O)C(C)=O + [H]        326
cyano          CC(=O)C(O)C(=O)OCC#N       CC(=O)[C](O)C(=O)OCC#N + [H]       326
acetamido      CC(=O)NCOC(=O)C(O)C(C)=O   CC(=O)NCOC(=O)[C](O)C(C)=O + [H]   326
acetoxy        CC(=O)OCOC(=O)C(O)C(C)=O   CC(=O)OCOC(=O)[C](O)C(C)=O + [H]   328
phenyl         CC(=O)C(O)C(=O)OCc1ccccc1  CC(=O)[C](O)C(=O)OCc1ccccc1 + [H]  328
carboxy        CC(=O)C(O)C(=O)OCC(=O)O    CC(=O)[C](O)C(=O)OCC(=O)O + [H]    338

substituent     molecule               product                           bond dissociation enthalpy (kJ/mol)
isopropyl       CC(=O)NCCCCC(C)C       [CH2]CNC(C)=O + [CH2]CC(C)C       374
aminomethyl     CC(=O)NCCCCCN          [CH2]CNC(C)=O + [CH2]CCN          375
cyclopropyl     CC(=O)NCCCCC1CC1       [CH2]CNC(C)=O + [CH2]CC1CC1       380
carboxy         CC(=O)NCCCCC(=O)O      [CH2]CNC(C)=O + [CH2]CC(=O)O      381
ethynyl         C#CCCCCNC(C)=O         C#CC[CH2] + [CH2]CNC(C)=O         381
phenyl          CC(=O)NCCCCc1ccccc1    [CH2]CNC(C)=O + [CH2]Cc1ccccc1    381
chloro          CC(=O)NCCCCCl          [CH2]CNC(C)=O + [CH2]CCl          381
methylsulfonyl  CC(=O)NCCCCS(C)(=O)=O  [CH2]CNC(C)=O + [CH2]CS(C)(=O)=O  382
hydroxymethyl   CC(=O)NCCCCCO          [CH2]CNC(C)=O + [CH2]CCO          385
dimethylamino   CC(=O)NCCCCN(C)C       [CH2]CNC(C)=O + [CH2]CN(C)C       385
acetoxy         CC(=O)NCCCCOC(C)=O     [CH2]CNC(C)=O + [CH2]COC(C)=O     390
hydroxy         CC(=O)NCCCCO           [CH2]CNC(C)=O + [CH2]CO           391

substituent    molecule                                     product                             bond dissociation enthalpy (kJ/mol)
H              trifluoromethoxybenzene (FC(F)(F)Oc1ccccc1)  FC(F)(F)Oc1[c]cccc1 + [H]           477
methyl         Cc1cccc(OC(F)(F)F)c1                         Cc1cc[c]c(OC(F)(F)F)c1 + [H]        478
chloromethyl   FC(F)(F)Oc1cccc(CCl)c1                       FC(F)(F)Oc1[c]ccc(CCl)c1 + [H]      478
methoxymethyl  COCc1cccc(OC(F)(F)F)c1                       COCc1cc[c]c(OC(F)(F)F)c1 + [H]      478
vinyl          C=Cc1cccc(OC(F)(F)F)c1                       C=Cc1cc[c]c(OC(F)(F)F)c1 + [H]      478
acetamido      CC(=O)Nc1cccc(OC(F)(F)F)c1                   CC(=O)Nc1cc[c]c(OC(F)(F)F)c1 + [H]  480
2-oxopropyl    CC(=O)Cc1cccc(OC(F)(F)F)c1                   CC(=O)Cc1cc[c]c(OC(F)(F)F)c1 + [H]  480